**Geometry and vibrations of C#CC/C=C\C=C/CC, C9H12 (calculated, gas phase, Å, at the energy minimum)**

21
C#CC/C=C\C=C/CC
H -0.728 1.430 2.307
C -0.169 -0.374 -0.579
C 0.821 -0.763 -1.400
C 3.087 -1.777 -1.105
H 2.901 -2.452 -1.940
C -3.286 1.673 1.336
H 0.993 0.764 0.860
H -2.650 -0.103 0.435
H 2.627 0.038 -2.158
H 2.482 0.175 -0.420
C 2.285 -0.486 -1.262
H 0.546 -1.367 -2.259
C -0.988 0.814 1.454
C -2.448 0.472 1.335
H 4.156 -1.571 -1.069
C -0.009 0.433 0.619
H -4.552 3.553 1.346
H 2.806 -2.295 -0.189
C -3.957 2.674 1.343
H -2.742 -0.154 2.181
H -1.173 -0.686 -0.837

Vibrational wavenumbers, cm⁻¹: 22, 35, 37, 137, 182, 221, 249, 268, 318, 357, 475, 507, 541, 644, 652, 662, 724, 801, 808, 879, 928, 955, 981, 990, 1008, 1042, 1084, 1097, 1170, 1236, 1266, 1285, 1305, 1322, 1344, 1401, 1413, 1472, 1478, 1494, 1506, 1514, 1652, 1707, 2176, 3035, 3038, 3038, 3096, 3109, 3118, 3121, 3141, 3164, 3176, 3187, 3464
Zero-point energy: 472.7 kJ/mol
Entropy at 298.15 K (vibrations below 60 cm^-1 counted as 60): 423.3 J/(mol K)
Rotational constants (GHz): 6.319, 0.510, 0.503